Conformers, calculated (isolated molecules, atoms numbered as in the SMILES, hydrogens last, from a machine-learned potential, ±0.1 kcal/mol):

**C[Si](C)(C)c1cc(O)c(/N=C/[C@H]2CC[C@@](F)(C(F)F)C2)c(O)c1**

{"conformer": "1", "shape": "C1-Si2-C5-C6 178°; C6-C7-O8-H34 -177°; C7-C9-N10-C11 154°; N10-C11-C12-C13 -108°; C14-C15-C17-F18 -59°; hydrogen bond O8-H···N10 2.06 Å", "delta_e_kcal_per_mol": 0.00}
{"conformer": "2", "shape": "C1-Si2-C5-C6 -172°; C6-C7-O8-H34 177°; C7-C9-N10-C11 -163°; N10-C11-C12-C13 5°; C14-C15-C17-F18 178°; hydrogen bond O8-H···N10 2.01 Å", "delta_e_kcal_per_mol": 0.14}
{"conformer": "3", "shape": "C1-Si2-C5-C6 61°; C6-C7-O8-H34 180°; C7-C9-N10-C11 -178°; N10-C11-C12-C13 123°; C14-C15-C17-F18 174°; hydrogen bond O8-H···N10 1.99 Å", "delta_e_kcal_per_mol": 0.57}
{"conformer": "4", "shape": "C1-Si2-C5-C6 -156°; C6-C7-O8-H34 179°; C7-C9-N10-C11 -174°; N10-C11-C12-C13 123°; C14-C15-C17-F18 56°; hydrogen bond O8-H···N10 1.99 Å", "delta_e_kcal_per_mol": 0.65}

**C[Si](C)(C)c1cc(O)c(/N=C\[C@H]2CC[C@](F)(C(F)F)C2)c(O)c1**

{"conformer": "1", "shape": "C1-Si2-C5-C6 -172°; C6-C7-O8-H34 171°; C7-C9-N10-C11 -129°; N10-C11-C12-C13 118°; C14-C15-C17-F18 -59°; hydrogen bond O8-H···N10 2.11 Å", "delta_e_kcal_per_mol": 0.00}
{"conformer": "2", "shape": "C1-Si2-C5-C6 -39°; C6-C7-O8-H34 163°; C7-C9-N10-C11 -67°; N10-C11-C12-C13 123°; C14-C15-C17-F18 -175°; hydrogen bond O22-H···N10 2.18 Å", "delta_e_kcal_per_mol": 0.74}
{"conformer": "3", "shape": "C1-Si2-C5-C6 -130°; C6-C7-O8-H34 -172°; C7-C9-N10-C11 128°; N10-C11-C12-C13 -164°; C14-C15-C17-F18 -58°; hydrogen bond O8-H···N10 2.11 Å", "delta_e_kcal_per_mol": 1.38}
{"conformer": "4", "shape": "C1-Si2-C5-C6 -96°; C6-C7-O8-H34 172°; C7-C9-N10-C11 -124°; N10-C11-C12-C13 52°; C14-C15-C17-F18 -55°; hydrogen bond O8-H···N10 2.12 Å", "delta_e_kcal_per_mol": 1.85}
{"conformer": "5", "shape": "C1-Si2-C5-C6 -88°; C6-C7-O8-H34 -168°; C7-C9-N10-C11 103°; N10-C11-C12-C13 157°; C14-C15-C17-F18 -174°; hydrogen bond O8-H···N10 2.24 Å", "delta_e_kcal_per_mol": 2.03}

**C[Si](C)(C)c1cc(OC(=O)c2conn2)cnn1**

{"conformer": "1", "shape": "C1-Si2-C5-C6 -123°; C6-C7-O8-C9 -48°; C7-O8-C9-O10 -1°; O8-C9-C11-C12 178°", "delta_e_kcal_per_mol": 0.00}
{"conformer": "2", "shape": "C1-Si2-C5-C6 -4°; C6-C7-O8-C9 -131°; C7-O8-C9-O10 1°; O8-C9-C11-C12 180°", "delta_e_kcal_per_mol": 0.34}
{"conformer": "3", "shape": "C1-Si2-C5-C6 -67°; C6-C7-O8-C9 -42°; C7-O8-C9-O10 -1°; O8-C9-C11-C12 180°", "delta_e_kcal_per_mol": 0.79}
{"conformer": "4", "shape": "C1-Si2-C5-C6 -177°; C6-C7-O8-C9 134°; C7-O8-C9-O10 -1°; O8-C9-C11-C12 -178°", "delta_e_kcal_per_mol": 1.16}
{"conformer": "5", "shape": "C1-Si2-C5-C6 -176°; C6-C7-O8-C9 132°; C7-O8-C9-O10 -3°; O8-C9-C11-C12 -1°", "delta_e_kcal_per_mol": 1.89}

**C[Si](C)(C)c1cc(Oc2nnno2)nnn1**

{"conformer": "1", "shape": "C1-Si2-C5-C6 -121°; C6-C7-O8-C9 19°; C7-O8-C9-N10 5°", "delta_e_kcal_per_mol": 0.00}
{"conformer": "2", "shape": "C1-Si2-C5-C6 -5°; C6-C7-O8-C9 -23°; C7-O8-C9-N10 -5°", "delta_e_kcal_per_mol": 0.02}
{"conformer": "3", "shape": "C1-Si2-C5-C6 1°; C6-C7-O8-C9 -175°; C7-O8-C9-N10 -112°", "delta_e_kcal_per_mol": 0.23}
{"conformer": "4", "shape": "C1-Si2-C5-C6 -59°; C6-C7-O8-C9 -134°; C7-O8-C9-N10 31°", "delta_e_kcal_per_mol": 1.60}

**C[Si](C)(C)c1cc(S(=O)(=O)C[Si](C)(C)c2ccnc(CN)n2)co1**

{"conformer": "1", "shape": "C1-Si2-C5-C6 -6°; C6-C7-S8-O9 -45°; C7-S8-C11-Si12 55°; S8-C11-Si12-C13 43°; C11-Si12-C15-C16 128°", "delta_e_kcal_per_mol": 0.00}
{"conformer": "2", "shape": "C1-Si2-C5-C6 -13°; C6-C7-S8-O9 -42°; C7-S8-C11-Si12 54°; S8-C11-Si12-C13 43°; C11-Si12-C15-C16 124°", "delta_e_kcal_per_mol": 1.31}
{"conformer": "3", "shape": "C1-Si2-C5-C6 -111°; C6-C7-S8-O9 155°; C7-S8-C11-Si12 60°; S8-C11-Si12-C13 47°; C11-Si12-C15-C16 -35°", "delta_e_kcal_per_mol": 2.45}
{"conformer": "4", "shape": "C1-Si2-C5-C6 5°; C6-C7-S8-O9 -35°; C7-S8-C11-Si12 67°; S8-C11-Si12-C13 55°; C11-Si12-C15-C16 -60°", "delta_e_kcal_per_mol": 4.13}

**C[Si](C)(C)c1cc(S)cc(C(=O)O)c1NO**

{"conformer": "1", "shape": "C1-Si2-C5-C6 -134°; C6-C7-S8-H27 -71°; C9-C10-C11-O12 -176°; C10-C11-O13-H29 -180°; C10-C14-N15-O16 -144°; hydrogen bond N15-H···O12 1.87 Å", "delta_e_kcal_per_mol": 0.00}
{"conformer": "2", "shape": "C1-Si2-C5-C6 -131°; C6-C7-S8-H27 -167°; C9-C10-C11-O12 -180°; C10-C11-O13-H29 -180°; C10-C14-N15-O16 -138°; hydrogen bond N15-H···O12 1.87 Å", "delta_e_kcal_per_mol": 0.69}
{"conformer": "3", "shape": "C1-Si2-C5-C6 120°; C6-C7-S8-H27 172°; C9-C10-C11-O12 -168°; C10-C11-O13-H29 -179°; C10-C14-N15-O16 -73°; hydrogen bond O16-H···O12 1.86 Å", "delta_e_kcal_per_mol": 1.68}
{"conformer": "4", "shape": "C1-Si2-C5-C6 119°; C6-C7-S8-H27 -4°; C9-C10-C11-O12 -165°; C10-C11-O13-H29 -179°; C10-C14-N15-O16 -74°; hydrogen bond O16-H···O12 1.86 Å", "delta_e_kcal_per_mol": 1.74}
{"conformer": "5", "shape": "C1-Si2-C5-C6 6°; C6-C7-S8-H27 -178°; C9-C10-C11-O12 -23°; C10-C11-O13-H29 179°; C10-C14-N15-O16 -69°", "delta_e_kcal_per_mol": 3.04}